Calculated geometry and vibrations (isolated molecules, Å, at the energy minimum)

C=C[C@@H](OC#N)c1ccc(C#N)cc1, C11H8N2O

22
C=C[C@@H](OC#N)c1ccc(C#N)cc1
C -2.885 1.557 -0.715
C -1.978 1.020 0.099
C -0.518 1.292 -0.048
O -0.054 2.114 1.088
C -0.580 3.293 1.108
N -1.036 4.360 1.132
C 0.318 0.047 -0.029
C 0.711 -0.523 -1.237
C 1.436 -1.706 -1.253
C 1.775 -2.321 -0.048
C 2.531 -3.540 -0.058
N 3.140 -4.525 -0.068
C 1.387 -1.752 1.166
C 0.657 -0.572 1.172
H -3.938 1.355 -0.593
H -2.592 2.215 -1.522
H -2.266 0.368 0.914
H -0.330 1.866 -0.955
H 0.450 -0.042 -2.170
H 1.745 -2.149 -2.188
H 1.661 -2.233 2.093
H 0.365 -0.125 2.111

Harmonic vibrations (cm^-1): 17, 47, 59, 74, 104, 149, 174, 217, 278, 308, 359, 382, 404, 480, 505, 527, 550, 564, 585, 652, 681, 739, 775, 846, 855, 875, 916, 971, 972, 981, 993, 1008, 1041, 1124, 1130, 1170, 1200, 1221, 1234, 1304, 1316, 1324, 1335, 1372, 1444, 1467, 1551, 1616, 1664, 1690, 2283, 2300, 3078, 3153, 3175, 3187, 3202, 3214, 3216, 3250
Zero-point energy: 101.9 kcal/mol
Entropy at 298.15 K (vibrations below 60 cm^-1 counted as 60): 475.3 J/(mol K)
Rotational constants (GHz): 1.982, 0.318, 0.297

COC(=O)[C@@H]1N[C@H](S(=O)(=O)Nc2ccc(O)cc2)CCO1, C12H16N2O6S

37
COC(=O)[C@@H]1N[C@H](S(=O)(=O)Nc2ccc(O)cc2)CCO1
C -0.208 -3.186 2.013
O -0.425 -1.768 1.909
C 0.364 -1.042 2.735
O 1.120 -1.524 3.526
C 0.053 0.463 2.598
N -0.166 0.952 1.251
C 0.969 1.173 0.405
S 1.632 -0.313 -0.417
O 2.425 0.144 -1.513
O 2.170 -1.216 0.555
N 0.304 -1.088 -1.013
C -0.626 -0.412 -1.853
C -0.216 0.221 -3.023
C -1.153 0.865 -3.823
C -2.500 0.858 -3.479
O -3.458 1.467 -4.234
C -2.916 0.205 -2.324
C -1.979 -0.417 -1.513
C 2.081 1.870 1.186
C 2.255 1.244 2.561
O 1.008 1.225 3.255
H -0.904 -3.642 1.317
H 0.820 -3.416 1.745
H -0.405 -3.522 3.027
H -0.884 0.606 3.139
H -0.953 0.527 0.788
H 0.661 1.784 -0.445
H -0.131 -1.601 -0.254
H 0.827 0.212 -3.298
H -0.829 1.362 -4.729
H -3.045 1.867 -5.002
H -3.966 0.197 -2.071
H -2.303 -0.924 -0.612
H 1.790 2.913 1.303
H 3.015 1.833 0.626
H 2.657 0.233 2.492
H 2.919 1.847 3.173

Harmonic vibrations (cm^-1): 28, 38, 50, 78, 91, 107, 126, 130, 161, 169, 190, 207, 236, 266, 283, 299, 314, 330, 344, 364, 389, 406, 423, 431, 445, 481, 508, 518, 529, 537, 571, 592, 613, 651, 655, 719, 724, 769, 805, 818, 825, 846, 857, 870, 903, 913, 940, 954, 960, 973, 1022, 1032, 1054, 1070, 1099, 1122, 1159, 1179, 1186, 1190, 1195, 1201, 1221, 1233, 1250, 1262, 1278, 1297, 1305, 1314, 1343, 1359, 1370, 1376, 1385, 1396, 1418, 1437, 1476, 1478, 1495, 1498, 1504, 1510, 1525, 1555, 1650, 1670, 1828, 3058, 3061, 3066, 3074, 3075, 3116, 3140, 3158, 3160, 3172, 3174, 3211, 3225, 3534, 3594, 3844
Zero-point energy: 183.0 kcal/mol
Entropy at 298.15 K (vibrations below 60 cm^-1 counted as 60): 592.8 J/(mol K)
Rotational constants (GHz): 0.521, 0.192, 0.180

COC(=O)[C@@H]1C(=O)N[C@@H]1c1ccc(C#N)cc1, C12H10N2O3

27
COC(=O)[C@@H]1C(=O)N[C@@H]1c1ccc(C#N)cc1
C 1.572 0.084 2.486
O 0.296 0.581 2.057
C 0.360 1.633 1.236
O 1.381 2.174 0.900
C -0.997 2.018 0.720
C -2.246 1.540 1.485
O -2.746 1.792 2.543
N -2.615 0.724 0.446
C -1.532 1.112 -0.452
C -0.635 0.009 -0.936
C -0.631 -1.246 -0.332
C 0.240 -2.233 -0.769
C 1.124 -1.964 -1.814
C 2.026 -2.983 -2.267
N 2.755 -3.808 -2.629
C 1.130 -0.708 -2.423
C 0.250 0.269 -1.984
H 2.111 0.855 3.028
H 2.156 -0.228 1.623
H 1.352 -0.759 3.130
H -1.005 3.078 0.486
H -3.488 0.255 0.264
H -1.865 1.719 -1.295
H -1.306 -1.444 0.488
H 0.241 -3.209 -0.305
H 1.817 -0.508 -3.232
H 0.255 1.244 -2.452

Harmonic vibrations (cm^-1): 25, 37, 51, 51, 83, 118, 134, 143, 159, 222, 237, 282, 294, 336, 392, 408, 425, 486, 503, 535, 551, 564, 605, 649, 691, 726, 743, 776, 825, 832, 854, 859, 909, 934, 979, 995, 1004, 1026, 1041, 1082, 1130, 1145, 1183, 1185, 1198, 1219, 1220, 1237, 1272, 1298, 1312, 1326, 1334, 1384, 1391, 1446, 1479, 1496, 1505, 1548, 1614, 1662, 1794, 1872, 2281, 3067, 3067, 3139, 3152, 3183, 3186, 3200, 3213, 3214, 3614
Zero-point energy: 127.4 kcal/mol
Entropy at 298.15 K (vibrations below 60 cm^-1 counted as 60): 525.8 J/(mol K)
Rotational constants (GHz): 0.909, 0.302, 0.275

N#Cc1ccc(CO[SiH3])cc1, C8H9NOSi

20
N#Cc1ccc(CO[SiH3])cc1
N 0.104 -5.266 1.061
C 0.029 -4.126 0.871
C -0.066 -2.713 0.643
C -1.121 -1.988 1.203
C -1.204 -0.624 0.981
C -0.247 0.031 0.204
C -0.378 1.514 -0.014
O 0.683 2.001 -0.805
Si 0.709 3.553 -1.337
C 0.799 -0.696 -0.352
C 0.893 -2.065 -0.134
H -1.861 -2.496 1.804
H -2.019 -0.061 1.418
H -0.385 2.020 0.957
H -1.340 1.720 -0.498
H 0.653 4.491 -0.198
H 1.964 3.711 -2.082
H -0.456 3.813 -2.208
H 1.536 -0.186 -0.952
H 1.706 -2.634 -0.562

Harmonic vibrations (cm^-1): 26, 36, 86, 94, 133, 158, 223, 236, 338, 406, 431, 479, 550, 551, 652, 709, 714, 728, 743, 834, 839, 861, 866, 961, 974, 976, 995, 996, 1040, 1042, 1125, 1151, 1195, 1219, 1238, 1290, 1316, 1333, 1409, 1447, 1507, 1549, 1616, 1663, 2243, 2247, 2281, 2300, 2994, 3031, 3176, 3204, 3210, 3225
Zero-point energy: 92.4 kcal/mol
Entropy at 298.15 K (vibrations below 60 cm^-1 counted as 60): 441.5 J/(mol K)
Rotational constants (GHz): 4.154, 0.362, 0.335

NC/C=C/C=N\Cc1ccccc1, C11H14N2

27
NC/C=C/C=N\Cc1ccccc1
N 1.135 -1.637 -2.782
C 0.064 -2.576 -2.502
C -1.036 -2.124 -1.585
C -1.119 -0.920 -1.005
C -2.224 -0.590 -0.107
N -2.445 0.509 0.506
C -1.508 1.610 0.285
C -0.212 1.449 1.044
C 0.982 1.917 0.498
C 2.178 1.803 1.200
C 2.192 1.214 2.458
C 1.004 0.741 3.008
C -0.190 0.857 2.307
H 1.593 -1.353 -1.925
H 0.770 -0.798 -3.213
H -0.382 -2.880 -3.452
H 0.506 -3.484 -2.086
H -1.817 -2.853 -1.386
H -0.345 -0.185 -1.176
H -2.941 -1.392 0.069
H -1.287 1.742 -0.778
H -2.006 2.521 0.619
H 0.976 2.375 -0.484
H 3.096 2.169 0.762
H 3.119 1.121 3.005
H 1.008 0.281 3.986
H -1.111 0.483 2.732

Harmonic vibrations (cm^-1): 13, 21, 55, 108, 112, 177, 207, 232, 302, 311, 336, 376, 408, 463, 474, 583, 619, 627, 668, 710, 746, 760, 826, 863, 865, 921, 926, 950, 959, 990, 993, 1007, 1008, 1018, 1029, 1050, 1102, 1136, 1172, 1173, 1183, 1198, 1220, 1247, 1276, 1317, 1327, 1348, 1371, 1387, 1390, 1412, 1478, 1486, 1515, 1532, 1632, 1653, 1662, 1669, 1702, 3022, 3032, 3066, 3075, 3097, 3130, 3164, 3181, 3190, 3192, 3199, 3207, 3503, 3589
Zero-point energy: 144.3 kcal/mol
Entropy at 298.15 K (vibrations below 60 cm^-1 counted as 60): 466.2 J/(mol K)
Rotational constants (GHz): 1.082, 0.492, 0.397